Calculated positions (Å), a relaxed molecule. Atoms in the order of the SMILES, hydrogens last

| atom | x (Å) | y (Å) | z (Å) |
| --- | --- | --- | --- |
| C1 | 2.72 | 1.66 | -4.24 |
| O2 | 2.59 | 0.80 | -3.11 |
| C3 | 1.45 | 0.97 | -2.43 |
| O4 | 0.60 | 1.76 | -2.72 |
| C5 | 1.36 | 0.04 | -1.24 |
| N6 | 2.33 | -0.85 | -1.06 |
| C7 | 2.18 | -1.66 | -0.01 |
| C8 | 1.09 | -1.57 | 0.84 |
| C9 | 0.14 | -0.59 | 0.57 |
| C10 | -1.07 | -0.40 | 1.40 |
| C11 | -1.14 | -0.89 | 2.70 |
| C12 | -2.28 | -0.70 | 3.47 |
| C13 | -3.36 | -0.01 | 2.93 |
| Cl14 | -4.78 | 0.23 | 3.88 |
| C15 | -3.30 | 0.50 | 1.64 |
| C16 | -2.16 | 0.31 | 0.88 |
| N17 | 0.27 | 0.21 | -0.49 |
| H18 | 3.69 | 1.43 | -4.67 |
| H19 | 2.68 | 2.70 | -3.93 |
| H20 | 1.93 | 1.47 | -4.96 |
| H21 | 2.95 | -2.39 | 0.15 |
| H22 | 0.99 | -2.26 | 1.67 |
| H23 | -0.30 | -1.41 | 3.14 |
| H24 | -2.34 | -1.07 | 4.48 |
| H25 | -4.15 | 1.04 | 1.23 |
| H26 | -2.09 | 0.71 | -0.12 |

Bonds of each atom but hydrogen, with their lengths:
C1: O2 1.43, H18 1.09, H19 1.09, H20 1.09
O2: C1 1.43, C3 1.34
C3: O2 1.34, O4 1.20, C5 1.51
O4: C3 1.20
C5: C3 1.51, N6 1.33, N17 1.33
N6: C5 1.33, C7 1.33
C7: N6 1.33, C8 1.39, H21 1.07
C8: C7 1.39, C9 1.39, H22 1.08
C9: C8 1.39, C10 1.48, N17 1.33
C10: C9 1.48, C11 1.39, C16 1.40
C11: C10 1.39, C12 1.39, H23 1.08
C12: C11 1.39, C13 1.39, H24 1.08
C13: C12 1.39, Cl14 1.73, C15 1.39
Cl14: C13 1.73
C15: C13 1.39, C16 1.38, H25 1.09
C16: C10 1.40, C15 1.38, H26 1.08
N17: C5 1.33, C9 1.33

Double bond: C3=O4
Aromatic bonds: C5:N6, C5:N17, N6:C7, C7:C8, C8:C9, C9:N17, C10:C11, C10:C16, C11:C12, C12:C13, C13:C15, C15:C16

SMILES: COC(=O)c1nccc(-c2ccc(Cl)cc2)n1